## Heats of reaction, computed (isolated molecules, 298.15 K, ±1.5 to 4 kJ/mol)

reaction: type | ΔH (kJ/mol)
- SC1C=C1 + chlorine, ClCl -> SC1(Cl)C=C1 + hydrogen chloride, Cl: chlorination of a saturated carbon | -128.6
- SC1C=C1 + hydrogen, [H][H] -> mercaptocyclopropane, SC1CC1: hydrogenation of the C=C bond | -223.4
- SC1C=C1 + hydrogen chloride, Cl -> SC1CC1Cl: addition of hydrogen chloride to the C=C bond | -155.0
- SC1C=C1 + bromine, BrBr -> SC1C(Br)C1Br: addition of bromine to the C=C bond | -192.7
- [SiH3]C1=CC1 + hydrogen bromide, Br -> [SiH3]C1CC1Br: addition of hydrogen bromide to the C=C bond | -147.0
- [SiH3]C1=CC1 + hydrogen bromide, Br -> [SiH3]C1(Br)CC1: addition of hydrogen bromide to the C=C bond | -151.3
- [SiH3]C1=CC1 + water, O -> OC1([SiH3])CC1: addition of water to the C=C bond | -114.2
- [SiH3]C1=CC1 + hydrogen chloride, Cl -> [SiH3]C1(Cl)CC1: addition of hydrogen chloride to the C=C bond | -141.7
- [SiH3]C1C=C1 + hydrogen chloride, Cl -> [SiH3]C1CC1Cl: addition of hydrogen chloride to the C=C bond | -171.4
- [SiH3]C1C=C1 + water, O -> OC1CC1[SiH3]: addition of water to the C=C bond | -153.8
- [SiH3]C1C=C1 + hydrogen, [H][H] -> silylcyclopropane, [SiH3]C1CC1: hydrogenation of the C=C bond | -238.8
- [SiH3]C1C=C1 + bromine, BrBr -> [SiH3]C1C(Br)C1Br: addition of bromine to the C=C bond | -217.2
- C#CC1=CC(C(=O)O)C1 + methane, C -> C#CC1=CC(C)C1 + formic acid, O=CO: exchange of groups with methane | 33.7
- C#CC1=CC(C(=O)O)C1 + methane, C -> acetylene, C#C + CC1=CC(C(=O)O)C1: exchange of groups with methane | 29.5
- C#CC1=CC(C(=O)O)C1 + hydrogen, [H][H] -> C#CC1CC(C(=O)O)C1: hydrogenation of the C=C bond | -125.3
- C#CC1=CC(C(=O)O)C1 + hydrogen chloride, Cl -> C#CC1(Cl)CC(C(=O)O)C1: addition of hydrogen chloride to the C=C bond | -60.4
- C#CC1=CC(CC#N)C1 + hydrogen chloride, Cl -> C#CC1CC(CC#N)C1Cl: addition of hydrogen chloride to the C=C bond | -70.6
- C#CC1=CC(CC#N)C1 + methane, C -> C#CC1=CC(CC)C1 + hydrogen cyanide, C#N: exchange of groups with methane | 39.8
- C#CC1=CC(CC#N)C1 + chlorine, ClCl -> C#CC1=CC(C(Cl)C#N)C1 + hydrogen chloride, Cl: chlorination of a saturated carbon | -102.5
- C#CC1=CC(CC#N)C1 + bromine, BrBr -> C#CC1(Br)CC(CC#N)C1Br: addition of bromine to the C=C bond | -115.0
- C#CC1=CC(c2ccc(F)cc2)C1 + water, O -> C#CC1CC(c2ccc(F)cc2)C1O: addition of water to the C=C bond | -53.4
- C#CC1=CC(c2ccc(F)cc2)C1 + chlorine, ClCl -> C#CC1=CC(c2ccc(F)cc2)C1Cl + hydrogen chloride, Cl: chlorination of a saturated carbon | -126.6
- C#CC1=CC(c2ccc(F)cc2)C1 + nitric acid, O[N+](=O)[O-] -> C#CC1=CC(c2ccc(F)cc2[N+](=O)[O-])C1 + water, O: nitration of the aromatic ring with nitric acid | -113.2
- C#CC1=CC(c2ccc(F)cc2)C1 + chlorine, ClCl -> C#CC1=CC(c2ccc(F)cc2Cl)C1 + hydrogen chloride, Cl: chlorination of the aromatic ring | -121.7
- C#CC1=CC(c2ccc(N)cc2)C1 + methane, C -> acetylene, C#C + CC1=CC(c2ccc(N)cc2)C1: exchange of groups with methane | 33.6
- C#CC1=CC(c2ccc(N)cc2)C1 + water, O -> C#CC1CC(c2ccc(N)cc2)C1O: addition of water to the C=C bond | -55.0
- C#CC1=CC(c2ccc(N)cc2)C1 + chlorine, ClCl -> C#CC1=CC(c2ccc(N)cc2Cl)C1 + hydrogen chloride, Cl: chlorination of the aromatic ring | -125.6
- C#CC1=CC(c2ccc(N)cc2)C1 + hydrogen bromide, Br -> C#CC1(Br)CC(c2ccc(N)cc2)C1: addition of hydrogen bromide to the C=C bond | -68.6
- C#CC1=CCC1 + chlorine, ClCl -> C#CC1=CCC1Cl + hydrogen chloride, Cl: chlorination of a saturated carbon | -125.2
- C#CC1=CCC1 + hydrogen bromide, Br -> C#CC1CCC1Br: addition of hydrogen bromide to the C=C bond | -75.9
- C#CC1=CCC1 + hydrogen chloride, Cl -> C#CC1(Cl)CCC1: addition of hydrogen chloride to the C=C bond | -58.2
- C#CC1=CCC1 + hydrogen chloride, Cl -> C#CC1CCC1Cl: addition of hydrogen chloride to the C=C bond | -68.9